## Enthalpies of isomers (calculated, gas phase, 298.15 K)

### C6H15N3 (±0.008 eV)

isomer,ΔH relative to the lowest isomer listed (eV)
CN(C)/C=N/CN(C)C,0.000
CN(C)/C=N\CN(C)C,0.358

### C16H15N3O2 (±0.013 eV)

isomer,ΔH relative to the lowest isomer listed (eV)
C#C[C@@H]1C[C@@]2(/N=C\c3cccnn3)[C@@H]1[C@@H](C(C)=O)[C@H]2C=O,0.261
C#C[C@@H]1C[C@]2(/N=C/c3cccnn3)[C@H]1[C@H](C(C)=O)[C@@H]2C=O,0.000

### C11H24 (±0.02 eV)

isomer,ΔH relative to the lowest isomer listed (eV)
CC(C)CCCCCC(C)C,0.109
C[C@@H](CC(C)(C)C)C(C)(C)C,0.000

### C12H12O3 (±0.03 eV)

isomer,ΔH relative to the lowest isomer listed (eV)
OCc1cc(-c2ccccc2)oc1CO,1.008
CC(=O)c1cccc(/C=C/CC(=O)O)c1,0.000

### C7H10N2O2 (±0.009 eV)

isomer,ΔH relative to the lowest isomer listed (eV)
NC(=O)CC(=O)/N=C/C1CC1,0.000
NC(=O)CC(=O)/N=C\C1CC1,0.057

### C14H19BrNO4PS2 (±0.014 eV)

isomer,ΔH relative to the lowest isomer listed (eV)
COC(=O)N1C[C@@H](S(C)(=O)=O)c2ccc(S)c(P(C)C)c2[C@H]1Br,0.054
COC(=O)N1C[C@@H](S(C)(=O)=O)c2ccc(S)c(P(C)C)c2[C@@H]1Br,0.000

### C18H25N3OS (±0.014 eV)

isomer,ΔH relative to the lowest isomer listed (eV)
CSCc1[nH]cnc1CCc1ccc(/C=N/OC(C)(C)C)cc1,0.000
CSCc1[nH]cnc1CCc1ccc(/C=N\OC(C)(C)C)cc1,0.070

### C18H18N4O (±0.014 eV)

isomer,ΔH relative to the lowest isomer listed (eV)
Cc1ccc(/C=C/c2cccnn2)nc1CCCc1cnoc1,0.000
Cc1ccc(/C=C\c2cccnn2)nc1CCCc1cnoc1,0.164